Computed enthalpies of isomers of C5H8O3 (isolated molecules, 298.15 K, machine-learned potential, ±0.008 eV):

| isomer | relative enthalpy (eV) |
| --- | --- |
| O=C[C@@H]1CO[C@H](O)C1 | 0.000 |
| O=C[C@@H]1CO[C@@H](O)C1 | 0.006 |